Interaction energies (computed, gas phase, molecules kept rigid in the shapes that they have in contact, zero with the same shapes far apart, machine-learned potential, ±0.4 kJ/mol)

**F[C@@H](Cl)CCl and formamide (NC=O), Cl···H**

{"distance_angstrom": 2.22, "energy_kj_per_mol": -12.7}
{"distance_angstrom": 2.42, "energy_kj_per_mol": -25.2}
{"distance_angstrom": 2.62, "energy_kj_per_mol": -28.0}
{"distance_angstrom": 2.82, "energy_kj_per_mol": -26.5}
{"distance_angstrom": 3.02, "energy_kj_per_mol": -23.4}
{"distance_angstrom": 3.32, "energy_kj_per_mol": -18.2}
{"distance_angstrom": 3.62, "energy_kj_per_mol": -13.9}
{"distance_angstrom": 4.12, "energy_kj_per_mol": -8.8}
{"distance_angstrom": 4.62, "energy_kj_per_mol": -5.8}
{"distance_angstrom": 5.62, "energy_kj_per_mol": -2.8}
{"distance_angstrom": 6.62, "energy_kj_per_mol": -1.5}
{"distance_angstrom": 8.62, "energy_kj_per_mol": -0.6}

**Clc1cnco1 and pyrrole (c1cc[nH]c1), N···H**

{"distance_angstrom": 1.66, "energy_kj_per_mol": -9.6}
{"distance_angstrom": 1.86, "energy_kj_per_mol": -23.3}
{"distance_angstrom": 2.06, "energy_kj_per_mol": -26.3}
{"distance_angstrom": 2.26, "energy_kj_per_mol": -24.8}
{"distance_angstrom": 2.46, "energy_kj_per_mol": -21.6}
{"distance_angstrom": 2.76, "energy_kj_per_mol": -16.5}
{"distance_angstrom": 3.06, "energy_kj_per_mol": -12.3}
{"distance_angstrom": 3.56, "energy_kj_per_mol": -7.6}
{"distance_angstrom": 4.06, "energy_kj_per_mol": -4.8}
{"distance_angstrom": 5.06, "energy_kj_per_mol": -2.2}
{"distance_angstrom": 6.06, "energy_kj_per_mol": -1.1}
{"distance_angstrom": 8.06, "energy_kj_per_mol": -0.5}

**CC(=S)CC#N and 2-pyridone (O=c1cccc[nH]1), N···H**

{"distance_angstrom": 1.68, "energy_kj_per_mol": -27.2}
{"distance_angstrom": 1.88, "energy_kj_per_mol": -47.5}
{"distance_angstrom": 2.08, "energy_kj_per_mol": -52.0}
{"distance_angstrom": 2.28, "energy_kj_per_mol": -49.5}
{"distance_angstrom": 2.48, "energy_kj_per_mol": -44.2}
{"distance_angstrom": 2.78, "energy_kj_per_mol": -35.5}
{"distance_angstrom": 3.08, "energy_kj_per_mol": -27.8}
{"distance_angstrom": 3.58, "energy_kj_per_mol": -18.6}
{"distance_angstrom": 4.08, "energy_kj_per_mol": -12.7}
{"distance_angstrom": 5.08, "energy_kj_per_mol": -6.6}
{"distance_angstrom": 6.08, "energy_kj_per_mol": -3.8}
{"distance_angstrom": 8.08, "energy_kj_per_mol": -1.6}

**thiophene (c1ccsc1) and dimethyl ether (COC), C···O**

{"distance_angstrom": 2.89, "energy_kj_per_mol": -4.5}
{"distance_angstrom": 3.09, "energy_kj_per_mol": -11.3}
{"distance_angstrom": 3.29, "energy_kj_per_mol": -12.8}
{"distance_angstrom": 3.49, "energy_kj_per_mol": -12.0}
{"distance_angstrom": 3.69, "energy_kj_per_mol": -10.4}
{"distance_angstrom": 3.99, "energy_kj_per_mol": -7.8}
{"distance_angstrom": 4.29, "energy_kj_per_mol": -5.7}
{"distance_angstrom": 4.79, "energy_kj_per_mol": -3.3}
{"distance_angstrom": 5.29, "energy_kj_per_mol": -2.0}
{"distance_angstrom": 6.29, "energy_kj_per_mol": -0.8}
{"distance_angstrom": 7.29, "energy_kj_per_mol": -0.4}
{"distance_angstrom": 9.29, "energy_kj_per_mol": -0.1}

**N=CCBr and dimethylamine (CNC), H···N**

{"distance_angstrom": 1.74, "energy_kj_per_mol": -9.5}
{"distance_angstrom": 1.94, "energy_kj_per_mol": -20.2}
{"distance_angstrom": 2.14, "energy_kj_per_mol": -22.6}
{"distance_angstrom": 2.34, "energy_kj_per_mol": -21.4}
{"distance_angstrom": 2.54, "energy_kj_per_mol": -18.7}
{"distance_angstrom": 2.84, "energy_kj_per_mol": -14.5}
{"distance_angstrom": 3.14, "energy_kj_per_mol": -10.8}
{"distance_angstrom": 3.64, "energy_kj_per_mol": -6.7}
{"distance_angstrom": 4.14, "energy_kj_per_mol": -4.3}
{"distance_angstrom": 5.14, "energy_kj_per_mol": -2.0}
{"distance_angstrom": 6.14, "energy_kj_per_mol": -1.0}
{"distance_angstrom": 8.14, "energy_kj_per_mol": -0.4}

**Cl[C@@H]1C=CC1 and dimethyl sulfide (CSC), Cl···S**

{"distance_angstrom": 3.76, "energy_kj_per_mol": -10.1}
{"distance_angstrom": 3.96, "energy_kj_per_mol": -15.4}
{"distance_angstrom": 4.16, "energy_kj_per_mol": -16.6}
{"distance_angstrom": 4.36, "energy_kj_per_mol": -15.8}
{"distance_angstrom": 4.56, "energy_kj_per_mol": -14.0}
{"distance_angstrom": 4.86, "energy_kj_per_mol": -11.0}
{"distance_angstrom": 5.16, "energy_kj_per_mol": -8.3}
{"distance_angstrom": 5.66, "energy_kj_per_mol": -5.0}
{"distance_angstrom": 6.16, "energy_kj_per_mol": -3.1}
{"distance_angstrom": 7.16, "energy_kj_per_mol": -1.3}
{"distance_angstrom": 8.16, "energy_kj_per_mol": -0.6}
{"distance_angstrom": 10.16, "energy_kj_per_mol": -0.2}